**Calculated tautomeric equilibria (gas phase, 298.15 K, machine-learned potential, ±0.3 kcal/mol)**

tautomer A,tautomer B,ΔH (A to B) (kcal/mol),ΔG (A to B) (kcal/mol),B at equilibrium (%)
CC(O)=NC(Cl)Cl,CC(=O)NC(Cl)Cl,-10.9,-11.7,>99
C=C(O)NC(Cl)Cl,CC(=O)NC(Cl)Cl,-23.1,-24.2,>99
C=C(O)OC(Cl)Cl,CC(=O)OC(Cl)Cl,-25.8,-26.5,>99
OC=C(Cl)Cl,O=CC(Cl)Cl,-5.6,-6.1,>99